Calculated bond lengths and angles (isolated molecules, atoms numbered as in the SMILES, hydrogens last):

C#C[C@@]1(CNC(C)=O)CC[C@@]2(F)CC[C@H](Cl)C[C@@H]2C[C@@H]1Cl:

bond      length (Å)
C1#C2     1.206
C2-C3     1.470
C3-C4     1.546
C4-N5     1.440
N5-C6     1.364
C6-C7     1.509
C6=O8     1.217
C3-C9     1.542
C9-C10    1.524
C10-C11   1.521
C11-F12   1.412
C11-C13   1.523
C13-C14   1.523
C14-C15   1.513
C15-Cl16  1.794
C15-C17   1.514
C17-C18   1.535
C18-C19   1.535
C19-C20   1.524
C20-Cl21  1.812
C20-C3    1.550
C18-C11   1.535

angle       value (degrees)
C1-C2-C3    176.9
C2-C3-C4    106.7
C2-C3-C9    112.0
C2-C3-C20   106.8
C4-C3-C9    107.4
C4-C3-C20   112.4
C9-C3-C20   111.5
C3-C4-N5    114.0
C4-N5-C6    122.2
N5-C6-C7    115.1
N5-C6-O8    122.9
C7-C6-O8    121.9
C3-C9-C10   115.8
C9-C10-C11  118.7

C[Si](C)(C)c1nc(/C=N/O)c2c(n1)SC[C@@H]2CCO:

bond     length (Å)
C1-Si2   1.860
Si2-C3   1.864
Si2-C4   1.864
Si2-C5   1.896
C5:N6    1.334
N6:C7    1.352
C7-C8    1.467
C8=N9    1.279
N9-O10   1.391
C7:C11   1.385
C11:C12  1.402
C12:N13  1.321
C12-S14  1.750
S14-C15  1.823
C15-C16  1.537
C16-C17  1.539
C17-C18  1.517
C18-O19  1.420
N13:C5   1.356
C16-C11  1.498

angle       value (degrees)
C1-Si2-C3   111.6
C1-Si2-C4   111.6
C1-Si2-C5   108.7
C3-Si2-C4   110.4
C3-Si2-C5   107.1
C4-Si2-C5   107.2
Si2-C5-N6   119.7
Si2-C5-N13  115.4
N6-C5-N13   124.9
C5-N6-C7    118.2
N6-C7-C8    113.2
N6-C7-C11   121.2
C8-C7-C11   125.6
C7-C8-N9    122.5

C[Si](C)(C)c1nc(/C=N\O)c2c(n1)SC[C@@H]2CCO:

bond     length (Å)
C1-Si2   1.863
Si2-C3   1.861
Si2-C4   1.862
Si2-C5   1.899
C5:N6    1.336
N6:C7    1.356
C7-C8    1.462
C8=N9    1.292
N9-O10   1.362
C7:C11   1.388
C11:C12  1.402
C12:N13  1.325
C12-S14  1.748
S14-C15  1.824
C15-C16  1.536
C16-C17  1.536
C17-C18  1.511
C18-O19  1.423
N13:C5   1.350
C16-C11  1.506

angle       value (degrees)
C1-Si2-C3   111.5
C1-Si2-C4   110.8
C1-Si2-C5   106.8
C3-Si2-C4   112.0
C3-Si2-C5   108.0
C4-Si2-C5   107.4
Si2-C5-N6   119.1
Si2-C5-N13  116.5
N6-C5-N13   124.4
C5-N6-C7    119.3
N6-C7-C8    118.0
N6-C7-C11   120.2
C8-C7-C11   121.8
C7-C8-N9    129.0

O=C(O)[C@@]12CCC[C@@H]1[C@@H](/C=N\O)CCO2:

bond     length (Å)
O1=C2    1.200
C2-O3    1.341
C2-C4    1.531
C4-C5    1.528
C5-C6    1.528
C6-C7    1.540
C7-C8    1.547
C8-C9    1.531
C9-C10   1.505
C10=N11  1.277
N11-O12  1.408
C9-C13   1.534
C13-C14  1.511
C14-O15  1.433
C8-C4    1.536
O15-C4   1.427

angle      value (degrees)
O1-C2-O3   122.0
O1-C2-C4   124.1
O3-C2-C4   113.9
C2-C4-C5   109.5
C2-C4-C8   114.7
C2-C4-O15  109.6
C5-C4-C8   102.9
C5-C4-O15  106.4
C8-C4-O15  113.2
C4-C5-C6   103.3
C5-C6-C7   104.6
C6-C7-C8   106.7
C7-C8-C9   113.2
C7-C8-C4   104.5

O=C(O)[C@@]12CCC[C@@H]1[C@H](/C=N/O)CCO2:

bond     length (Å)
O1=C2    1.198
C2-O3    1.344
C2-C4    1.529
C4-C5    1.526
C5-C6    1.531
C6-C7    1.544
C7-C8    1.545
C8-C9    1.532
C9-C10   1.493
C10=N11  1.273
N11-O12  1.403
C9-C13   1.529
C13-C14  1.513
C14-O15  1.431
C8-C4    1.531
O15-C4   1.428

angle      value (degrees)
O1-C2-O3   122.0
O1-C2-C4   124.0
O3-C2-C4   114.0
C2-C4-C5   110.4
C2-C4-C8   113.9
C2-C4-O15  109.9
C5-C4-C8   102.9
C5-C4-O15  106.6
C8-C4-O15  112.6
C4-C5-C6   103.5
C5-C6-C7   105.2
C6-C7-C8   106.3
C7-C8-C9   115.8
C7-C8-C4   104.2

O=C(O)[C@@]12CCC[C@H]1[C@@H](/C=N/O)CCO2:

bond     length (Å)
O1=C2    1.200
C2-O3    1.343
C2-C4    1.537
C4-C5    1.532
C5-C6    1.545
C6-C7    1.554
C7-C8    1.525
C8-C9    1.527
C9-C10   1.499
C10=N11  1.272
N11-O12  1.402
C9-C13   1.534
C13-C14  1.521
C14-O15  1.443
C8-C4    1.527
O15-C4   1.419

angle      value (degrees)
O1-C2-O3   121.6
O1-C2-C4   124.9
O3-C2-C4   113.3
C2-C4-C5   106.4
C2-C4-C8   116.0
C2-C4-O15  109.5
C5-C4-C8   100.9
C5-C4-O15  112.4
C8-C4-O15  111.3
C4-C5-C6   103.7
C5-C6-C7   106.7
C6-C7-C8   103.5
C7-C8-C9   123.0
C7-C8-C4   104.8